Enthalpies of isomers of C11H12O3, computed (isolated molecules, 298.15 K, machine-learned potential, ±3 kJ/mol):

{"isomer": "C=C/C=C(/C(=O)COC)c1ccco1", "delta_h_relative_to_the_lowest_isomer_listed_kj_per_mol": 306}
{"isomer": "COCC(=O)C(=O)Cc1ccccc1", "delta_h_relative_to_the_lowest_isomer_listed_kj_per_mol": 173}
{"isomer": "COCC(=O)C(=O)c1ccc(C)cc1", "delta_h_relative_to_the_lowest_isomer_listed_kj_per_mol": 164}
{"isomer": "CCC(=O)C(=O)c1ccc(OC)cc1", "delta_h_relative_to_the_lowest_isomer_listed_kj_per_mol": 134}
{"isomer": "O=C(O)C[C@H](c1ccccc1)[C@@H]1CO1", "delta_h_relative_to_the_lowest_isomer_listed_kj_per_mol": 129}
{"isomer": "C=CCOC(=O)[C@H](O)c1ccccc1", "delta_h_relative_to_the_lowest_isomer_listed_kj_per_mol": 128}
{"isomer": "C=C[C@H](O)C(=O)OCc1ccccc1", "delta_h_relative_to_the_lowest_isomer_listed_kj_per_mol": 125}
{"isomer": "O=C(CCO)C(=O)Cc1ccccc1", "delta_h_relative_to_the_lowest_isomer_listed_kj_per_mol": 113}
{"isomer": "Cc1ccc(C(=O)C(=O)CCO)cc1", "delta_h_relative_to_the_lowest_isomer_listed_kj_per_mol": 103}
{"isomer": "CC(C)C(=O)C(=O)Oc1ccccc1", "delta_h_relative_to_the_lowest_isomer_listed_kj_per_mol": 88}
{"isomer": "COC(=O)[C@H](C(C)=O)c1ccccc1", "delta_h_relative_to_the_lowest_isomer_listed_kj_per_mol": 62}
{"isomer": "CC(=O)[C@H](CC(=O)O)c1ccccc1", "delta_h_relative_to_the_lowest_isomer_listed_kj_per_mol": 0}